Electron affinities of radicals (computed, gas phase, 298.15 K, ±0.5 kcal/mol)

radical,anion,electron affinity (kcal/mol)
FC(F)(F)c1ccc(Br)c([S])c1,FC(F)(F)c1ccc(Br)c([S-])c1,69.9